## Computed acidities (isolated molecules, 298.15 K, ±2 kJ/mol)

### CNC1CCNC1

| ion formed | atom | deprotonation enthalpy (kJ/mol) |
| --- | --- | --- |
| C[N-]C1CCNC1 | N | 1617.2 |
| CNC1CC[N-]C1 | N | 1622.6 |

### CNC1CCNCC1

| ion formed | atom | deprotonation enthalpy (kJ/mol) |
| --- | --- | --- |
| CNC1CC[N-]CC1 | N | 1628.4 |
| C[N-]C1CCNCC1 | N | 1629.9 |

### CNC1CCSC(F)C1

| ion formed | atom | deprotonation enthalpy (kJ/mol) |
| --- | --- | --- |
| C[N-]C1CCSC(F)C1 | N | 1605.2 |

### CNC1CCSC1C(=O)O

| ion formed | atom | deprotonation enthalpy (kJ/mol) |
| --- | --- | --- |
| CNC1CCSC1C(=O)[O-] | O | 1405.6 |
| CNC1CCS[C-]1C(=O)O | C | 1497.6 |